Proton affinities (computed, gas phase, 298.15 K, from a machine-learned potential, ±2 kJ/mol)

COC(=O)C1CC1C=O:

| ion formed | atom | proton affinity (kJ/mol) |
| --- | --- | --- |
| COC(=[OH+])C1CC1C=O | O | 828.5 |

COCOC(=O)C(N)N(C)C:

| ion formed | atom | proton affinity (kJ/mol) |
| --- | --- | --- |
| COCOC(=O)C(N)[NH+](C)C | N | 974.1 |
| COCOC(=O)C([NH3+])N(C)C | N | 932.1 |
| COCOC(=[OH+])C(N)N(C)C | O | 887.5 |

CC(=O)Nc1cc(NC(C)=O)cc(N(C)C)c1:

| ion formed | atom | proton affinity (kJ/mol) |
| --- | --- | --- |
| CC(=O)Nc1cc(NC(C)=O)cc([NH+](C)C)c1 | N | 968.6 |
| CC(=O)Nc1cc(NC(C)=[OH+])cc(N(C)C)c1 | O | 947.8 |